Isomers (computed, gas phase, 298.15 K, ±0.8 kJ/mol)

C5H10N2O2:

| isomer | relative enthalpy (kJ/mol) |
| --- | --- |
| CN(/C=C/C(=O)O)CN | 0 |
| CN(/C=C\C(=O)O)CN | 20 |

C13H18FN5O:

| isomer | relative enthalpy (kJ/mol) |
| --- | --- |
| NN[C@@H]1Nc2c(F)nc3c(c2CC[C@@H]1C(N)=O)CCC3 | 0 |
| NN[C@@H]1Nc2c(F)nc3c(c2CC[C@H]1C(N)=O)CCC3 | 2 |

C5H7FO2:

| isomer | relative enthalpy (kJ/mol) |
| --- | --- |
| O=C[C@@H](O)/C=C/CF | 0 |
| O=C[C@@H](O)/C=C\CF | 8 |